Effects of one substituent (calculated, isolated molecules, 298.15 K, ±0.6 kcal/mol)

Bond dissociation enthalpy

substituent: molecule, product, bond dissociation enthalpy (kcal/mol)
carboxy: CC(=O)OC(=O)CCC(=O)C(=O)O, CC(=O)O[C]=O + [CH2]CC(=O)C(=O)O, 90.2
difluoromethyl: CC(=O)OC(=O)CCC(=O)C(F)F, CC(=O)O[C]=O + [CH2]CC(=O)C(F)F, 91.0
H: CC(=O)OC(=O)CCC=O, CC(=O)O[C]=O + [CH2]CC=O, 91.4
acetamido: CC(=O)NC(=O)CCC(=O)OC(C)=O, [CH2]CC(=O)NC(C)=O + CC(=O)O[C]=O, 91.7
4-cyanophenyl: CC(=O)OC(=O)CCC(=O)c1ccc(C#N)cc1, CC(=O)O[C]=O + [CH2]CC(=O)c1ccc(C#N)cc1, 91.8
carboxymethyl: CC(=O)OC(=O)CCC(=O)CC(=O)O, CC(=O)O[C]=O + [CH2]CC(=O)CC(=O)O, 91.9

cyclobutyl: COCC(c1ccccc1)C1CCC1, COCC(c1c[c]ccc1)C1CCC1 + [H], 112.3
4-methoxyphenyl: COCC(c1ccccc1)c1ccc(OC)cc1, COCC(c1c[c]ccc1)c1ccc(OC)cc1 + [H], 112.4
dihydroxyboryl: COCC(B(O)O)c1ccccc1, COCC(B(O)O)c1c[c]ccc1 + [H], 112.5
methyl: COCC(C)c1ccccc1, COCC(C)c1c[c]ccc1 + [H], 112.5
H: COCCc1ccccc1, COCCc1c[c]ccc1 + [H], 112.5
4-pyridyl: COCC(c1ccccc1)c1ccncc1, COCC(c1c[c]ccc1)c1ccncc1 + [H], 112.6
acetoxy: COCC(OC(C)=O)c1ccccc1, COCC(OC(C)=O)c1c[c]ccc1 + [H], 112.8

Oxidation of the sulfur atom with hydrogen peroxide with OO

substituent: molecule, product, reaction enthalpy (kcal/mol)
dimethylphosphino: CP(C)CSC(=O)CP(C)C, CP(C)CC(=O)S(=O)CP(C)C + O, -44.0
carboxymethyl: CP(C)CC(=O)SCCC(=O)O, CP(C)CC(=O)S(=O)CCC(=O)O + O, -42.1
4-chlorophenyl: CP(C)CC(=O)SCc1ccc(Cl)cc1, CP(C)CC(=O)S(=O)Cc1ccc(Cl)cc1 + O, -41.8
tert-butyl: CP(C)CC(=O)SCC(C)(C)C, CP(C)CC(=O)S(=O)CC(C)(C)C + O, -41.4
H: CSC(=O)CP(C)C, CP(C)CC(=O)S(C)=O + O, -41.3
fluoromethyl: CP(C)CC(=O)SCCF, CP(C)CC(=O)S(=O)CCF + O, -41.2